A distorted molecule: calculated positions (Å) and forces (meV/Å, ±9); atoms in the order of the SMILES, hydrogens last

COC(Cc1ccc(C#N)cc1)(OC)C(F)F

Energy above the relaxed shape: 1347 meV

30
positions, forces
C -0.488 -2.936 -0.987 2112 431 -1711
O -0.408 -1.816 -0.142 -207 1641 507
C 0.860 -1.167 0.093 -838 -1538 -192
C 0.620 -0.040 1.093 -1165 -1666 1438
C -0.207 1.052 0.525 35 2038 -540
C 0.405 2.270 0.169 2890 -610 974
C -0.275 3.347 -0.329 -1062 2190 -1350
C -1.685 3.285 -0.509 1096 -2197 897
C -2.441 4.332 -1.101 1252 -1544 1168
N -3.030 5.219 -1.505 -1292 1815 -1019
C -2.301 2.057 -0.092 -372 1979 -1588
C -1.597 0.985 0.334 2690 463 839
O 1.737 -2.137 0.559 2119 1049 -2544
C 1.520 -2.776 1.721 -2170 1084 3824
C 1.478 -0.596 -1.211 -2916 309 -658
F 2.522 0.186 -0.896 506 -413 -455
F 1.775 -1.621 -2.046 976 351 210
H 0.355 -3.601 -0.784 -150 -119 -84
H -0.417 -2.642 -2.071 -150 -256 974
H -1.395 -3.450 -0.837 -1090 -282 500
H 0.024 -0.547 1.982 1442 1133 -1570
H 1.621 0.312 1.386 -577 -76 212
H 1.554 2.395 0.344 -2246 -334 -415
H 0.252 4.289 -0.668 -562 -1321 626
H -3.342 1.944 -0.271 -808 61 110
H -1.988 0.106 0.691 -1619 -1825 318
H 2.120 -3.675 1.834 342 363 -181
H 1.640 -2.021 2.653 96 -1884 -1750
H 0.454 -3.081 1.750 387 -130 296
H 0.692 0.023 -1.793 1280 -711 1164